**Computed conformers (gas phase, atoms numbered as in the SMILES, hydrogens last, ±0.1 kcal/mol)**

**OCC/C=C/C=C\C=C/C(F)F**

conformer: shape | ΔE (kcal/mol)
1: H13-O1-C2-C3 53°; O1-C2-C3-C4 -64°; C2-C3-C4-C5 108°; C4-C5-C6-C7 -179°; C6-C7-C8-C9 180° | 0.00
2: H13-O1-C2-C3 -69°; O1-C2-C3-C4 -62°; C2-C3-C4-C5 -127°; C4-C5-C6-C7 179°; C6-C7-C8-C9 178° | 1.27
3: H13-O1-C2-C3 73°; O1-C2-C3-C4 -62°; C2-C3-C4-C5 -111°; C4-C5-C6-C7 -180°; C6-C7-C8-C9 179° | 1.36
4: H13-O1-C2-C3 180°; O1-C2-C3-C4 180°; C2-C3-C4-C5 0°; C4-C5-C6-C7 180°; C6-C7-C8-C9 -180° | 1.73
5: H13-O1-C2-C3 175°; O1-C2-C3-C4 -70°; C2-C3-C4-C5 9°; C4-C5-C6-C7 177°; C6-C7-C8-C9 -54° | 2.61

**O=C(c1ccc([N+](=O)[O-])cc1)[C@H]1CO1**

1: O1-C2-C3-C4 -170°; C5-C6-N7-O8 -179°; O1-C2-C12-C13 41° | 0.00
2: O1-C2-C3-C4 -18°; C5-C6-N7-O8 -1°; O1-C2-C12-C13 -53° | 0.12

**N#CC[C@H](CO)Cc1ccccc1**

1: C2-C3-C4-C5 65°; C3-C4-C5-O6 60°; C4-C5-O6-H19 -172°; C3-C4-C7-C8 -57°; C4-C7-C8-C9 -74° | 0.00
2: C2-C3-C4-C5 -61°; C3-C4-C5-O6 -62°; C4-C5-O6-H19 173°; C3-C4-C7-C8 -178°; C4-C7-C8-C9 77° | 0.73
3: C2-C3-C4-C5 68°; C3-C4-C5-O6 59°; C4-C5-O6-H19 73°; C3-C4-C7-C8 -57°; C4-C7-C8-C9 103° | 0.82
4: C2-C3-C4-C5 -61°; C3-C4-C5-O6 -62°; C4-C5-O6-H19 170°; C3-C4-C7-C8 -62°; C4-C7-C8-C9 108° | 1.01
5: C2-C3-C4-C5 -176°; C3-C4-C5-O6 -46°; C4-C5-O6-H19 -68°; C3-C4-C7-C8 66°; C4-C7-C8-C9 -85° | 1.08